## Acidities (calculated, isolated molecules, 298.15 K, from a machine-learned potential, ±0.02 eV)

### Nc1ccc(C=O)cn1

| ion formed | atom | deprotonation enthalpy (eV) |
| --- | --- | --- |
| [NH-]c1ccc(C=O)cn1 | N | 14.971 |

### CC(=O)OCC(C)CS

| ion formed | atom | deprotonation enthalpy (eV) |
| --- | --- | --- |
| CC(=O)OCC(C)C[S-] | S | 15.147 |
| [CH2-]C(=O)OCC(C)CS | C | 15.882 |

### C#CC(C=C)OCC=C

| ion formed | atom | deprotonation enthalpy (eV) |
| --- | --- | --- |
| [C-]#CC(C=C)OCC=C | C | 16.039 |